**Bond dissociation enthalpies (computed, gas phase, 298.15 K, some bonds left out, ±0.02 eV)**

CSc1ccc(CO)nc1:

bond,radicals formed,bond dissociation enthalpy (eV)
C-S,[CH3] + OCc1ccc([S])cn1,2.920
C-H,CSc1ccc([CH]O)nc1 + [H],3.436
C-O,[CH2]c1ccc(SC)cn1 + [OH],3.623
C-S,C[S] + OCc1cc[c]cn1,3.776
C-H,[CH2]Sc1ccc(CO)nc1 + [H],4.090
C-C,CSc1cc[c]nc1 + [CH2]O,4.257
O-H,CSc1ccc(C[O])nc1 + [H],4.642
C-H,CSc1[c]nc(CO)cc1 + [H],4.662
C-H,CSc1[c]cc(CO)nc1 + [H],4.864
C-H,CSc1c[c]c(CO)nc1 + [H],4.906

c1cc2nonc2cn1:

bond,radicals formed,bond dissociation enthalpy (eV)
C-H,[c]1nccc2nonc12 + [H],4.635
C-H,[c]1cc2nonc2cn1 + [H],4.788
C-H,[c]1cncc2nonc12 + [H],5.015

NC(=O)c1sc2cccc(Br)c2c1OC(F)(F)F:

bond,radicals formed,bond dissociation enthalpy (eV)
C-O,NC(=O)c1sc2cccc(Br)c2c1[O] + F[C](F)F,2.886
C-Br,NC(=O)c1sc2ccc[c]c2c1OC(F)(F)F + [Br],3.460
C-N,[NH2] + O=[C]c1sc2cccc(Br)c2c1OC(F)(F)F,4.335
C-C,N[C]=O + FC(F)(F)Oc1[c]sc2cccc(Br)c12,4.622
C-O,NC(=O)c1[c]c2c(Br)cccc2s1 + [O]C(F)(F)F,4.633
C-H,NC(=O)c1sc2c[c]cc(Br)c2c1OC(F)(F)F + [H],4.921
N-H,[NH]C(=O)c1sc2cccc(Br)c2c1OC(F)(F)F + [H],4.941
C-H,NC(=O)c1sc2cc[c]c(Br)c2c1OC(F)(F)F + [H],4.958
C-H,NC(=O)c1sc2[c]ccc(Br)c2c1OC(F)(F)F + [H],4.967
C-F,NC(=O)c1sc2cccc(Br)c2c1O[C](F)F + [F],5.492

C=CCCC(=O)Br:

bond,radicals formed,bond dissociation enthalpy (eV)
C-Br,C=CCC[C]=O + [Br],3.021
C-C,[CH2]C=C + [CH2]C(=O)Br,3.084
C-H,C=C[CH]CC(=O)Br + [H],3.739
C-H,C=CC[CH]C(=O)Br + [H],4.047
C-C,[CH]=C + [CH2]CC(=O)Br,4.367
C-H,C=[C]CCC(=O)Br + [H],4.692
C-H,[CH]=CCCC(=O)Br + [H],4.805